Geometry of O=C(N[C@H]1CCCNC1)[C@@H]1C[C@H]2CCC[C@@H]21, C13H22N2O, computed (isolated molecules, Å, at the energy minimum):

38
C13H22N2O
H -2.4968 0.2124 4.4479
H -0.0217 0.5998 2.7182
C 1.1739 -1.3237 -2.0535
C 1.0731 0.1147 -1.5711
C 1.0242 1.0734 -2.7641
O 0.7328 2.0773 0.3792
N 2.1382 0.9143 -3.6867
H -0.6777 2.9218 2.3110
H 2.4043 -2.4934 -3.3948
H -0.4571 -1.5308 1.5356
H 1.2543 -2.0000 -1.2007
H 1.9510 0.3626 -0.9697
H 3.2902 -1.3148 -2.4361
H 0.0967 0.8888 -3.3162
C -0.1801 1.2897 0.1875
H -0.5979 -2.0417 3.8286
H -2.4059 2.5082 2.5487
H 3.1583 -0.5334 -4.7751
H 1.4096 -0.6982 -4.7548
H 2.9938 1.2197 -3.2400
C -1.4242 2.1357 2.2590
C -1.4904 -0.0482 4.1183
C -1.4609 -1.3548 1.9234
N -0.0865 0.2812 -0.7178
H 0.9975 2.0997 -2.4014
C 2.3644 -1.4787 -2.9945
C -1.5093 1.3536 0.9125
H -2.9158 0.1983 2.0253
C -1.8503 0.1045 1.7890
H 0.2538 -1.5827 -2.5908
H -2.3479 -2.0562 3.8162
H -0.8221 0.0248 4.9743
C -1.4751 -1.4918 3.4922
H -0.8722 -0.3353 -0.8313
C 2.2800 -0.4660 -4.1338
C -1.0875 0.7694 2.9094
H -2.2763 1.6646 0.2026
H -2.1406 -2.0649 1.4536

Rotational constants (GHz): 1.221, 0.252, 0.222